## Dumbbell cut from graphene, hydrogen on its rim, C98H32, heated, 1.5 ps at each temperature, computed

| temperature (K) | bonds left from before heating | pieces | outcome |
| --- | --- | --- | --- |
| 1000 | 100% | 1 | holds its shape |
| 1800 | 100% | 1 | holds its shape |
| 2500 | 100% | 1 | holds its shape |
| 3200 | 100% | 1 | holds its shape |
| 4000 | 100% | 1 | holds its shape |


## House cut from graphene, hydrogen on its rim, C50H18, heated, 1.5 ps at each temperature

temperature (K)  bonds left from before heating  pieces  outcome
1000             100%                            1       holds its shape
1800             100%                            1       holds its shape
2500             100%                            1       holds its shape
3200             100%                            1       holds its shape
4000             100%                            1       holds its shape


## Ladder cut from graphene, hydrogen on its rim, C116H32, heated, 1.5 ps at each temperature

temperature (K): 1000, 1800, 2500, 3200, 4000
bonds left from before heating: 100%, 100%, 100%, 100%, 100%
pieces: 1, 1, 1, 1, 1
outcome: holds its shape, holds its shape, holds its shape, holds its shape, holds its shape


## Spider cut from graphene, hydrogen on its rim, C70H30, heated, 1.5 ps at each temperature

temperature (K)  bonds left from before heating  pieces  outcome
1000             100%                            1       holds its shape
1800             100%                            1       holds its shape
2500             100%                            1       holds its shape
3200             100%                            1       holds its shape
4000             100%                            1       holds its shape


## Starfish cut from graphene, hydrogen on its rim, C40H20, heated, 1.5 ps at each temperature

temperature (K)  bonds left from before heating  pieces  outcome
1000             100%                            1       holds its shape
1800             100%                            1       holds its shape
2500             100%                            1       holds its shape
3200             100%                            1       holds its shape
4000             100%                            1       holds its shape


## Starfish cut from graphene, hydrogen on its rim, C52H20, heated, 1.5 ps at each temperature

| temperature (K) | bonds left from before heating | pieces | outcome |
| --- | --- | --- | --- |
| 1000 | 100% | 1 | holds its shape |
| 1800 | 100% | 1 | holds its shape |
| 2500 | 100% | 1 | holds its shape |
| 3200 | 100% | 1 | holds its shape |
| 4000 | 100% | 1 | holds its shape |